Molecules relaxed and distorted: calculated positions (Å); atoms in the order of the SMILES, hydrogens last

CN(CCN)[N+](=O)[O-]

Relaxed:
17
positions
C 0.294 0.060 1.804
N -0.302 -0.741 0.748
C 0.476 -0.961 -0.462
C 0.929 0.331 -1.134
N -0.194 1.246 -1.270
N -1.648 -0.510 0.561
O -2.162 -0.926 -0.470
O -2.241 0.040 1.475
H 0.208 1.126 1.589
H -0.186 -0.158 2.750
H 1.342 -0.226 1.856
H -0.132 -1.556 -1.133
H 1.345 -1.553 -0.176
H 1.415 0.055 -2.077
H 1.684 0.820 -0.518
H 0.095 2.112 -1.702
H -0.925 0.844 -1.843

0.356 eV higher:
17
positions
C 0.321 0.058 1.817
N -0.279 -0.755 0.748
C 0.470 -0.923 -0.477
C 0.956 0.322 -1.154
N -0.196 1.279 -1.241
N -1.640 -0.511 0.597
O -2.139 -0.934 -0.493
O -2.231 0.018 1.459
H 0.231 1.092 1.598
H -0.185 -0.152 2.750
H 1.345 -0.218 1.829
H -0.158 -1.566 -1.138
H 1.300 -1.574 -0.162
H 1.384 0.069 -2.090
H 1.706 0.810 -0.510
H 0.097 2.117 -1.717
H -0.938 0.830 -1.870

C=CO[C@H](/C=C/[S@](C)=O)CC

Relaxed:
25
positions
C 0.756 1.441 2.739
C 0.275 0.199 2.786
O 0.262 -0.736 1.801
C 0.953 -0.431 0.596
C 0.157 0.460 -0.309
C -1.117 0.782 -0.114
S -1.914 1.864 -1.271
C -3.173 0.684 -1.779
O -0.995 2.033 -2.420
C 1.270 -1.767 -0.063
C 2.106 -1.625 -1.327
H 1.184 1.883 1.853
H 0.700 2.042 3.632
H -0.177 -0.203 3.682
H 1.895 0.070 0.848
H 0.648 0.845 -1.197
H -1.692 0.484 0.753
H -3.769 0.399 -0.914
H -2.675 -0.179 -2.215
H -3.797 1.182 -2.518
H 1.800 -2.372 0.674
H 0.328 -2.272 -0.279
H 1.564 -1.101 -2.114
H 3.026 -1.075 -1.129
H 2.384 -2.604 -1.712

4.323 eV higher:
25
positions
C 0.654 1.499 2.779
C 0.354 0.337 2.916
O 0.159 -0.769 1.812
C 0.951 -0.449 0.591
C 0.055 0.316 -0.245
C -1.107 0.852 -0.074
S -1.852 1.870 -1.319
C -3.154 0.674 -1.816
O -0.974 1.999 -2.429
C 1.327 -1.767 -0.017
C 2.237 -1.564 -1.399
H 1.133 1.965 1.851
H 0.594 2.106 3.629
H -0.229 -0.060 3.603
H 1.858 0.005 0.750
H 0.787 0.897 -1.165
H -1.591 0.531 0.701
H -3.795 0.332 -0.825
H -2.729 -0.191 -2.233
H -3.780 1.135 -2.509
H 1.757 -2.291 0.741
H 0.247 -2.321 -0.230
H 1.764 -1.097 -2.221
H 3.099 -1.082 -1.145
H 2.419 -2.568 -1.809